**Enthalpies of homolysis (calculated, gas phase, 298.15 K, from a machine-learned potential, ±0.5 kcal/mol)**

CNc1cccnc1

| bond | radicals formed | enthalpy of homolysis (kcal/mol) |
| --- | --- | --- |
| C-N | methyl radical, [CH3] + [NH]c1cccnc1 | 72.4 |
| C-N | C[NH] + [c]1cccnc1 | 100.7 |
| C-H | [CH2]Nc1cccnc1 + hydrogen atom, [H] | 91.4 |
| N-H | C[N]c1cccnc1 + hydrogen atom, [H] | 88.7 |
| C-H | CNc1[c]ccnc1 + hydrogen atom, [H] | 112.2 |
| C-H | CNc1c[c]cnc1 + hydrogen atom, [H] | 112.6 |
| C-H | CNc1cc[c]nc1 + hydrogen atom, [H] | 108.4 |
| C-H | CNc1[c]nccc1 + hydrogen atom, [H] | 105.8 |

CNc1cccnc1CO

| bond | radicals formed | enthalpy of homolysis (kcal/mol) |
| --- | --- | --- |
| C-N | methyl radical, [CH3] + [NH]c1cccnc1CO | 73.5 |
| C-N | C[NH] + OCc1[c]cccn1 | 101.8 |
| C-C | CNc1[c]nccc1 + [CH2]O | 97.3 |
| C-O | [CH2]c1ncccc1NC + hydroxyl radical, [OH] | 84.4 |
| C-H | [CH2]Nc1cccnc1CO + hydrogen atom, [H] | 91.8 |
| N-H | C[N]c1cccnc1CO + hydrogen atom, [H] | 88.8 |
| C-H | CNc1[c]ccnc1CO + hydrogen atom, [H] | 112.6 |
| C-H | CNc1c[c]cnc1CO + hydrogen atom, [H] | 113.1 |
| C-H | CNc1cc[c]nc1CO + hydrogen atom, [H] | 109.2 |
| C-H | CNc1cccnc1[CH]O + hydrogen atom, [H] | 79.9 |
| O-H | CNc1cccnc1C[O] + hydrogen atom, [H] | 106.3 |